Reaction thermochemistry, calculated (isolated molecules, 298.15 K, ±3 kJ/mol)

reaction: heat of reaction (kJ/mol) | ΔG (kJ/mol) | log10 K
CSC1CCN(CN)C1 + ClCl (chlorine) → CSC1CCN(CN)C1Cl + Cl (hydrogen chloride): -149.6 | -149.4 | 26.2
CSC1CCN(CO)C1 → CSC1CCN(C=O)C1 + [H][H] (hydrogen): 4.9 | -31.5 | 5.5
CSC1CCN(Cc2ccccc2)C1 + ClCl (chlorine) → CSC1CN(Cc2ccccc2)CC1Cl + Cl (hydrogen chloride): -126.6 | -124.9 | 21.9
CSC1CCN(F)C1 + ClCl (chlorine) → FN1CCC(SCCl)C1 + Cl (hydrogen chloride): -113.7 | -110.6 | 19.4
CSC1CCN(N)C1 + ClCl (chlorine) → CSC1CC(Cl)N(N)C1 + Cl (hydrogen chloride): -150.8 | -148.1 | 25.9
CSC1CCN(OC(C)=O)C1 + OO (hydrogen peroxide) → CC(=O)ON1CCC(S(C)=O)C1 + O (water): -223.0 | -216.7 | 38.0